Distorted molecules, calculated positions (Å) and forces (eV/Å, ±0.009). Atoms in the order of the SMILES, hydrogens last

FC(F)(F)Oc1cc[nH]n1

Energy above the relaxed shape: 4.48 eV

13
positions, forces
F -0.27 1.70 -1.69 0.90 1.55 0.57
C -1.23 1.68 -0.75 -1.87 3.00 -5.45
F -2.40 2.14 -1.56 2.24 -0.10 2.42
F -1.00 2.55 0.22 -0.14 -1.05 -0.46
O -1.52 0.47 -0.58 0.44 -5.64 4.25
C -0.49 -0.42 0.11 2.58 6.16 -3.06
C 1.00 0.05 0.20 -3.41 1.61 0.01
C 1.56 -1.03 0.77 -4.16 -3.25 0.82
N 0.54 -2.14 0.96 -1.85 18.89 -9.23
N -0.76 -1.59 0.33 1.49 -5.39 3.09
H 1.20 1.18 0.00 0.38 -2.82 0.60
H 2.34 -1.27 1.40 2.59 0.11 0.61
H 0.61 -2.89 1.31 0.81 -13.07 5.82

C[S@@](=O)COC(=N)COc1ccccc1

Energy above the relaxed shape: 0.56 eV

28
positions, forces
C -3.32 -2.22 -4.01 6.88 6.43 -0.74
S -2.29 -2.42 -2.51 -0.65 -0.45 -0.09
O -1.77 -3.81 -2.57 0.15 -0.05 0.10
C -0.91 -1.35 -3.03 -0.11 0.04 -0.33
O -0.04 -1.12 -1.94 -0.12 -0.10 -0.05
C -0.40 -0.13 -1.10 -0.04 0.04 0.03
N -1.43 0.57 -1.28 0.01 -0.02 -0.02
C 0.59 -0.06 0.03 0.01 0.02 0.01
O 0.23 1.01 0.86 -0.01 0.00 0.00
C 1.01 1.24 1.95 0.01 0.01 0.02
C 0.63 2.33 2.74 0.00 0.00 0.00
C 1.36 2.64 3.88 -0.02 0.00 -0.03
C 2.48 1.89 4.23 0.01 0.01 0.01
C 2.85 0.81 3.44 0.02 -0.01 0.02
C 2.12 0.48 2.30 -0.01 0.00 -0.02
H -3.60 -1.12 -4.02 -0.15 -1.51 0.03
H -2.59 -2.33 -4.88 -1.19 -0.30 0.93
H -4.05 -2.85 -4.00 -4.83 -4.13 0.11
H -1.30 -0.41 -3.42 0.01 0.01 -0.02
H -0.35 -1.92 -3.77 0.01 0.01 0.01
H -1.51 1.25 -0.53 0.00 0.01 0.01
H 0.57 -1.01 0.57 0.00 -0.01 0.00
H 1.59 0.07 -0.39 0.00 -0.01 0.00
H -0.24 2.90 2.45 0.01 0.00 0.01
H 1.06 3.48 4.48 0.00 0.00 0.01
H 3.05 2.14 5.11 0.00 -0.01 0.00
H 3.71 0.22 3.70 -0.01 0.01 0.00
H 2.43 -0.36 1.70 0.00 0.00 0.00

C=C(C#N)/C=C/CC(=O)O

Energy above the relaxed shape: 1.97 eV

17
positions, forces
C 1.79 2.74 -0.05 3.82 6.36 0.13
C 1.56 1.53 0.24 -1.98 -6.35 0.61
C 2.35 0.81 1.19 3.34 -2.43 3.17
N 3.06 0.18 1.94 -2.96 2.50 -2.98
C 0.50 0.73 -0.42 -1.37 -0.66 -0.14
C 0.05 -0.54 -0.14 6.18 3.30 4.30
C -0.96 -1.20 -0.73 -6.87 -1.45 -3.73
C -2.04 -1.85 0.25 2.55 2.03 -9.95
O -1.85 -1.73 1.34 -0.53 -0.36 9.22
O -2.99 -2.41 -0.51 -1.33 -0.60 2.31
H 1.29 3.36 -0.75 -0.68 -0.05 -0.55
H 2.71 3.27 0.41 -1.68 -0.90 -0.55
H -0.06 1.25 -1.19 0.24 0.15 0.07
H 0.61 -1.09 0.69 -0.84 0.82 -1.22
H -0.62 -2.07 -1.23 0.54 -0.94 -1.06
H -1.59 -0.57 -1.52 1.47 -1.26 1.50
H -3.63 -2.69 0.20 0.11 -0.16 -1.13

CP(C)[C@@H]1CC[C@H]1CO

Energy above the relaxed shape: 3.39 eV

24
positions, forces
C 1.66 1.71 1.68 -2.47 -2.42 3.44
P 1.01 -0.12 1.47 3.13 2.09 -4.99
C -0.41 -0.16 2.32 -1.89 -1.38 5.40
C 0.20 0.25 -0.33 7.51 0.89 0.71
C -0.75 1.29 -0.77 -2.11 2.17 4.24
C -1.29 0.36 -1.78 -4.92 -2.80 5.47
C -0.56 -0.77 -0.96 -4.06 -4.98 -0.90
C 0.01 -1.97 -1.79 4.50 0.84 1.35
O 0.82 -2.98 -0.95 -0.30 2.98 0.22
H 2.47 1.82 1.06 1.44 0.78 -1.52
H 0.80 2.39 1.69 0.21 0.29 -0.90
H 1.97 1.75 2.75 0.27 -0.02 -0.70
H -1.06 0.67 2.27 -0.88 0.81 -0.30
H -0.94 -1.14 2.14 0.32 0.90 0.37
H 0.01 -0.15 3.45 -1.37 -0.34 -2.08
H 1.22 0.45 -0.98 -2.00 -0.57 1.27
H -1.52 1.39 0.15 1.25 0.16 -2.12
H -0.33 2.26 -0.98 -0.23 0.30 -0.35
H -2.41 0.14 -1.83 1.59 0.85 -0.27
H -0.86 0.35 -2.63 2.84 0.56 -6.44
H -1.28 -1.23 -0.15 0.98 0.78 -1.59
H 0.76 -1.53 -2.56 -0.90 -0.34 1.18
H -0.51 -2.66 -2.37 -2.03 -0.40 -0.43
H 1.36 -2.40 -0.32 -0.88 -1.14 -1.08

NCCC(=O)OC(=O)COC(F)(F)F

Energy above the relaxed shape: 0.47 eV

22
positions, forces
N -1.89 -0.28 -0.40 0.03 0.00 0.01
C -1.82 -0.59 -1.83 0.03 0.02 -0.04
C -0.68 0.21 -2.45 -0.26 0.32 -0.01
C 0.55 -0.06 -1.64 -5.11 8.41 -0.64
O 1.09 -1.03 -1.59 5.35 -9.64 0.38
O 0.93 1.04 -0.92 0.17 0.83 0.53
C 1.72 0.89 0.22 -0.21 0.08 -0.26
O 2.44 1.77 0.54 0.07 0.02 0.07
C 1.47 -0.38 1.03 -0.01 0.01 -0.02
O 1.83 -0.16 2.38 0.02 -0.03 0.01
C 0.83 0.29 3.16 0.01 0.01 -0.01
F -0.13 -0.63 3.32 -0.01 0.00 0.00
F 1.33 0.58 4.34 -0.01 0.00 -0.01
F 0.24 1.37 2.65 0.00 -0.01 0.01
H -2.19 0.67 -0.25 0.00 0.01 0.00
H -2.58 -0.87 0.06 -0.02 -0.01 0.01
H -1.61 -1.65 -1.93 -0.01 -0.02 0.00
H -2.74 -0.38 -2.38 -0.01 -0.01 0.00
H -0.90 1.27 -2.45 -0.05 0.00 -0.04
H -0.51 -0.13 -3.47 0.01 0.00 -0.03
H 0.44 -0.70 0.92 0.01 0.01 0.01
H 2.12 -1.16 0.65 0.00 0.00 0.02

COc1ccc(CC(=O)CCCl)cc1

Energy above the relaxed shape: 1.81 eV

27
positions, forces
C 0.74 2.34 -3.88 0.73 4.17 2.86
O 1.52 2.20 -2.66 -0.06 -0.58 0.85
C 0.94 1.69 -1.51 -4.51 1.19 -4.67
C 1.60 1.57 -0.38 5.24 -0.25 1.85
C 1.09 1.05 0.75 -1.31 0.15 2.61
C -0.32 0.85 0.73 1.81 -2.37 5.82
C -0.95 0.24 2.04 1.54 -2.01 -2.03
C -0.34 -1.18 2.33 -0.03 -0.01 -0.88
O 0.52 -1.33 3.17 -0.68 -0.02 -0.56
C -0.86 -2.38 1.42 1.93 0.46 3.57
C 0.05 -3.60 1.71 -1.75 0.67 -2.78
Cl -0.60 -4.95 0.63 0.35 0.31 0.47
C -1.07 0.93 -0.36 -1.25 0.46 -1.40
C -0.46 1.42 -1.48 -0.78 0.23 -3.62
H 0.27 1.50 -4.14 -1.14 -3.31 -1.22
H -0.11 3.11 -3.71 1.41 -0.73 -0.33
H 1.53 2.72 -4.53 -0.51 -0.11 -0.59
H 2.68 1.75 -0.41 -0.30 0.17 -0.08
H 1.72 0.93 1.74 -1.51 0.13 -2.24
H -0.70 0.76 2.89 0.55 1.62 1.81
H -2.00 0.11 2.01 -1.15 0.15 -0.40
H -0.77 -2.06 0.43 -0.04 0.45 -1.99
H -1.88 -2.53 1.71 -0.57 -0.34 -0.11
H 1.05 -3.41 1.34 0.15 -0.17 0.58
H -0.09 -3.94 2.70 0.40 -0.37 1.20
H -2.11 0.65 -0.30 -0.10 0.17 -0.33
H -1.14 1.52 -2.42 1.60 -0.07 1.62